Geometry (calculated, isolated molecules, Å, at the energy minimum)

**CCO[C@@]12C[C@@H](C(=O)OC)CN[C@H]1C[C@@H](Sc1ccnnn1)N2, C14H21N5O3S**

44
C14H21N5O3S
C -1.7477 2.9039 0.0524
C -0.9242 1.7905 0.6543
O -1.0910 0.6439 -0.1708
C -0.0582 -0.3269 -0.0810
C -0.0041 -0.9748 1.2955
C -1.0958 -2.0581 1.4108
C -1.7303 -2.0562 2.7791
O -1.8117 -1.1036 3.5129
O -2.2590 -3.2568 3.0702
C -2.9524 -3.3103 4.3226
C -2.2259 -1.8692 0.3693
N -1.7482 -1.8722 -1.0178
C -0.3901 -1.3728 -1.1422
C -0.0255 -0.6297 -2.4201
C 1.2723 0.0725 -1.9844
S 1.4247 1.6506 -2.8894
C 3.0301 2.1232 -2.4094
C 3.5618 3.3323 -2.8587
C 4.8298 3.6148 -2.4225
N 5.5201 2.7876 -1.6164
N 4.9657 1.6641 -1.2318
N 3.7382 1.3172 -1.6092
N 1.1824 0.2515 -0.5453
H -1.3856 3.1407 -0.9467
H -1.6817 3.7981 0.6711
H -2.7933 2.6092 -0.0194
H -1.2614 1.5691 1.6713
H 0.1320 2.0647 0.6853
H 0.9747 -1.4335 1.4436
H -0.1417 -0.2301 2.0762
H -0.6662 -3.0481 1.2506
H -3.3218 -4.3254 4.4079
H -3.7739 -2.5988 4.3292
H -2.2740 -3.0772 5.1388
H -2.7246 -0.9225 0.5678
H -2.9534 -2.6709 0.4836
H -1.7942 -2.8116 -1.3856
H 0.3537 -2.1701 -0.9904
H -0.8163 0.0836 -2.6472
H 0.1380 -1.2748 -3.2802
H 2.1541 -0.5049 -2.2514
H 3.0078 3.9965 -3.5054
H 5.3473 4.5211 -2.7024
H 2.0196 -0.0366 -0.0649

Rotational constants (GHz): 0.528, 0.111, 0.108

**CCO[C@@]12C[C@@H](C(=O)OC)CN[C@H]1C[C@H](Sc1ccnnn1)N2, C14H21N5O3S**

44
C14H21N5O3S
C 0.8624 1.5618 3.2832
C 0.2757 0.6302 2.2502
O 0.9065 0.9053 1.0114
C 0.2985 0.2798 -0.1306
C -0.9397 1.0605 -0.5634
C -0.5221 2.1469 -1.5863
C -1.5482 3.2500 -1.5944
O -1.3642 4.3877 -1.2440
O -2.7375 2.7944 -2.0260
C -3.7824 3.7731 -2.0258
C 0.8671 2.7128 -1.3058
N 1.9042 1.6645 -1.4357
C 1.3641 0.3388 -1.2193
C 2.3533 -0.7260 -0.7614
C 1.4635 -1.7202 0.0218
S 1.5155 -3.3458 -0.8022
C 0.5711 -4.2965 0.3078
C 0.3759 -5.6574 0.0673
C -0.3806 -6.3157 1.0008
N -0.9002 -5.6998 2.0794
N -0.6829 -4.4195 2.2477
N 0.0367 -3.7071 1.3838
N 0.1320 -1.1385 0.0072
H 0.4337 1.3571 4.2630
H 1.9409 1.4272 3.3422
H 0.6584 2.5983 3.0213
H -0.8067 0.7805 2.1731
H 0.4436 -0.4134 2.5368
H -1.4016 1.5317 0.3054
H -1.6727 0.3941 -1.0125
H -0.5318 1.7017 -2.5833
H -3.5340 4.5903 -2.6978
H -4.6693 3.2521 -2.3672
H -3.9295 4.1695 -1.0246
H 0.8641 3.1453 -0.3035
H 1.0767 3.5153 -2.0111
H 2.6070 1.8371 -0.7290
H 0.8817 -0.0059 -2.1365
H 3.0908 -0.2935 -0.0876
H 2.8798 -1.1918 -1.5922
H 1.8407 -1.8915 1.0300
H 0.7950 -6.1524 -0.7962
H -0.6027 -7.3702 0.9236
H -0.4329 -1.4610 0.7804

Rotational constants (GHz): 0.420, 0.116, 0.113

**CCO[C@@]12C[C@H](C(=O)OC)CN[C@@H]1C[C@H](Sc1ccnnn1)N2, C14H21N5O3S**

44
C14H21N5O3S
C -2.3090 -4.0887 -0.2866
C -1.3191 -3.3540 0.5857
O -1.4300 -1.9706 0.2835
C -0.3669 -1.1076 0.7052
C -0.0752 -1.2561 2.1898
C 1.1673 -0.4593 2.5917
C 0.9427 1.0381 2.5704
O 1.6824 1.8424 2.0603
O -0.1642 1.3842 3.2461
C -0.4557 2.7851 3.2130
C 2.3332 -0.8385 1.6787
N 2.0609 -0.6049 0.2698
C 0.8624 -1.2804 -0.2103
C 0.3697 -0.6385 -1.5029
C -0.5758 0.4780 -1.0317
S 0.1498 2.1608 -1.1309
C 0.0820 2.4574 -2.8456
C 0.5383 3.6717 -3.3604
C 0.4424 3.8034 -4.7208
N -0.0603 2.8355 -5.5093
N -0.4738 1.7181 -4.9632
N -0.4092 1.5082 -3.6507
N -0.7759 0.2368 0.3896
H -2.2848 -5.1558 -0.0697
H -3.3162 -3.7197 -0.1036
H -2.0738 -3.9395 -1.3385
H -0.3036 -3.7123 0.3946
H -1.5420 -3.5294 1.6418
H 0.1194 -2.3056 2.4131
H -0.9503 -0.9511 2.7643
H 1.4141 -0.7095 3.6280
H -0.5860 3.1112 2.1834
H 0.3514 3.3538 3.6672
H -1.3745 2.9062 3.7752
H 3.2249 -0.2786 1.9513
H 2.5494 -1.9014 1.8182
H 1.9780 0.3947 0.1223
H 1.0922 -2.3392 -0.3390
H 1.1927 -0.2671 -2.1075
H -0.2000 -1.3494 -2.0959
H -1.4934 0.4979 -1.6132
H 0.9388 4.4494 -2.7267
H 0.7654 4.6954 -5.2383
H -1.7175 0.4288 0.7018

Rotational constants (GHz): 0.342, 0.170, 0.132

**CCO[C@@]12C[C@@H](Cl)CC[C@@H]1C[C@@H](C(=O)O)S2, C11H17ClO3S**

33
C11H17ClO3S
C -2.9223 -0.1344 2.3329
C -1.6697 -0.8020 1.8208
O -1.3884 -0.2471 0.5420
C -0.1089 -0.4956 0.0130
C 0.1615 -1.9957 -0.1142
C 1.3511 -2.3017 -1.0051
Cl 1.4946 -4.0828 -1.1845
C 1.2086 -1.6502 -2.3650
C 1.1106 -0.1387 -2.1906
C -0.0728 0.2641 -1.3152
C -0.0341 1.7373 -0.9258
C 1.0391 1.9135 0.1513
C 0.6780 2.9563 1.1810
O -0.4234 3.3809 1.4052
O 1.7720 3.3575 1.8599
S 1.2142 0.3025 1.0139
H -3.2040 -0.5554 3.2971
H -3.7446 -0.2850 1.6360
H -2.7580 0.9349 2.4492
H -0.8277 -0.6127 2.4921
H -1.8104 -1.8831 1.7370
H 0.3087 -2.4454 0.8678
H -0.7331 -2.4456 -0.5518
H 2.2765 -1.9830 -0.5301
H 0.3085 -2.0374 -2.8490
H 2.0586 -1.9141 -2.9929
H 2.0398 0.2315 -1.7498
H 1.0053 0.3436 -3.1635
H -1.0044 0.0331 -1.8380
H -0.9917 2.0379 -0.5084
H 0.1868 2.3731 -1.7838
H 2.0148 2.1624 -0.2614
H 1.4646 3.9810 2.5299

Rotational constants (GHz): 0.673, 0.283, 0.239

**CCO[C@@]12C[C@@H](Cl)CC[C@@H]1C[C@H](C(=O)O)S2, C11H17ClO3S**

33
C11H17ClO3S
C 3.3569 -2.1495 0.4560
C 2.0478 -1.9400 -0.2646
O 1.2381 -1.1075 0.5565
C 0.1029 -0.5357 -0.0578
C -0.7890 -1.6067 -0.6859
C -2.1756 -1.0902 -1.0205
Cl -3.1623 -2.4586 -1.6373
C -2.8380 -0.4646 0.1885
C -1.9939 0.7118 0.6653
C -0.5767 0.2848 1.0393
C 0.3528 1.4710 1.2933
C 0.8611 2.0119 -0.0503
C 0.1535 3.2604 -0.5173
O -0.8299 3.7471 -0.0249
O 0.7715 3.7895 -1.5910
S 0.5906 0.7102 -1.3166
H 3.1837 -2.5865 1.4376
H 3.9973 -2.8207 -0.1143
H 3.8739 -1.2010 0.5862
H 2.2093 -1.4530 -1.2304
H 1.5460 -2.8955 -0.4378
H -0.3225 -2.0243 -1.5782
H -0.8826 -2.4141 0.0448
H -2.1314 -0.3739 -1.8382
H -3.8447 -0.1379 -0.0685
H -2.9266 -1.2201 0.9736
H -1.9631 1.4768 -0.1110
H -2.4554 1.1774 1.5367
H -0.6194 -0.3517 1.9271
H 1.2082 1.1388 1.8761
H -0.1598 2.2631 1.8375
H 1.9263 2.2309 -0.0168
H 0.2509 4.5578 -1.8569

Rotational constants (GHz): 0.497, 0.346, 0.248

**CCO[C@@]12C[C@@H](Cl)NC[C@H]1SC[C@@]2(C)NC, C11H21ClN2OS**

37
C11H21ClN2OS
C -1.8536 -1.9967 -1.8686
C -1.6096 -1.4809 -0.4673
O -0.2051 -1.2493 -0.3253
C 0.2812 -0.1190 0.3919
C -0.4200 0.0947 1.7336
C -0.0810 -0.9544 2.7990
Cl -1.2027 -2.4463 2.6618
N 1.2776 -1.3238 2.8167
C 1.8688 -1.6798 1.5255
C 1.7492 -0.4254 0.6902
S 2.6167 -0.3908 -0.8990
C 1.3106 0.6051 -1.6871
C 0.3419 1.0994 -0.5811
C 0.9039 2.3546 0.0801
N -0.9931 1.3995 -1.1001
C -1.0796 2.5524 -1.9934
H -1.6077 -1.2525 -2.6276
H -2.9003 -2.2758 -1.9871
H -1.2373 -2.8748 -2.0513
H -1.9142 -2.2283 0.2610
H -2.1825 -0.5749 -0.2740
H -0.0761 1.0461 2.1424
H -1.4988 0.1661 1.6183
H -0.3708 -0.5860 3.7769
H 1.4615 -2.0106 3.5323
H 2.9128 -1.9364 1.6950
H 1.3666 -2.5181 1.0383
H 2.1400 0.3786 1.3116
H 1.7702 1.4360 -2.2182
H 0.7714 -0.0244 -2.3929
H 1.8741 2.1696 0.5330
H 1.0483 3.1326 -0.6671
H 0.2188 2.7380 0.8347
H -1.3016 0.5916 -1.6230
H -1.0014 3.4781 -1.4288
H -0.3194 2.5652 -2.7832
H -2.0589 2.5406 -2.4670

Rotational constants (GHz): 0.588, 0.369, 0.313